Tautomers, computed (isolated molecules, 298.15 K, from a machine-learned potential, ±1.5 kJ/mol):

tautomer A,tautomer B,ΔH (A to B) (kJ/mol),ΔG (A to B) (kJ/mol)
CSc1ccc(S)o1,CSC1=CCC(=S)O1,17.1,19.0